# Reaction enthalpies from bond strengths (computed, gas phase, 298.15 K, bond dissociation enthalpies in kcal/mol, machine-learned potential, ±0.5 kcal/mol)

NCCC(O)(O)CC(=O)O + [H][H] → CC(=O)O + NCCC(O)O
Broken: C-C in NCCC(O)(O)CC(=O)O 84.1, H-H in [H][H] 104.1
Formed: C-H in CC(=O)O 98.6, C-H in NCCC(O)O 93.9
ΔH = 188.2 - 192.5 = -4.3 kcal/mol

NCCC(O)(O)OC(F)(F)F + O → NCCO + OC(O)OC(F)(F)F
Broken: C-C in NCCC(O)(O)OC(F)(F)F 98.4, O-H in O 118.6
Formed: C-O in NCCO 96.7, C-H in OC(O)OC(F)(F)F 98.9
ΔH = 217.0 - 195.6 = 21.4 kcal/mol

Nc1ccc(CC(O)(O)C(=O)O)cc1 + C → CCC(O)(O)C(=O)O + Nc1ccccc1
Broken: C-C in Nc1ccc(CC(O)(O)C(=O)O)cc1 106.2, C-H in C 104.7
Formed: C-C in CCC(O)(O)C(=O)O 91.7, C-H in Nc1ccccc1 113.6
ΔH = 210.9 - 205.3 = 5.6 kcal/mol